Bond strengths (computed, gas phase, 298.15 K, some bonds left out, machine-learned potential, ±0.5 kcal/mol)

**C=C(OC)C1CO1**

bond	radicals formed	bond dissociation enthalpy (kcal/mol)
C-O	C=C([O])C1CO1 + methyl radical ([CH3])	62.6
C-H	[CH2]OC(=C)C1CO1 + hydrogen atom ([H])	98.6
C-H	C=C(OC)[C]1CO1 + hydrogen atom ([H])	99.5
C-O	C=[C]C1CO1 + methoxy radical (C[O])	100.7
C-H	C=C(OC)C1[CH]O1 + hydrogen atom ([H])	104.1
C-C	C=[C]OC + [CH]1CO1	107.5
C-H	[CH]=C(OC)C1CO1 + hydrogen atom ([H])	113.9

**CC(C)C1CCC(=O)C(C(F)(F)F)C1**

bond	radicals formed	bond dissociation enthalpy (kcal/mol)
C-C	isopropyl radical (C[CH]C) + O=C1CC[CH]CC1C(F)(F)F	86.1
C-C	methyl radical ([CH3]) + C[CH]C1CCC(=O)C(C(F)(F)F)C1	87.2
C-C	CC(C)C1C[CH]C(=O)CC1 + F[C](F)F	88.7
C-H	CC(C)C1C[CH]C(=O)C(C(F)(F)F)C1 + hydrogen atom ([H])	91.5
C-H	CC(C)C1CCC(=O)[C](C(F)(F)F)C1 + hydrogen atom ([H])	93.6
C-H	C[C](C)C1CCC(=O)C(C(F)(F)F)C1 + hydrogen atom ([H])	96.5
C-H	CC(C)[C]1CCC(=O)C(C(F)(F)F)C1 + hydrogen atom ([H])	97.3
C-H	CC(C)C1[CH]CC(=O)C(C(F)(F)F)C1 + hydrogen atom ([H])	98.7
C-H	CC(C)C1[CH]C(C(F)(F)F)C(=O)CC1 + hydrogen atom ([H])	98.9
C-H	[CH2]C(C)C1CCC(=O)C(C(F)(F)F)C1 + hydrogen atom ([H])	101.3
C-F	CC(C)C1CCC(=O)C([C](F)F)C1 + fluorine atom ([F])	126.6

**C#CCC=CC(=O)CC(N)=O**

bond	radicals formed	bond dissociation enthalpy (kcal/mol)
C-H	C#C[CH]C=CC(=O)CC(N)=O + hydrogen atom ([H])	77.0
C-C	C#CCC=C[C]=O + [CH2]C(N)=O	81.2
C-C	C#CCC=CC([CH2])=O + N[C]=O	82.0
C-C	C#C[CH2] + [CH]=CC(=O)CC(N)=O	90.3
C-H	C#CCC=CC(=O)[CH]C(N)=O + hydrogen atom ([H])	91.8
C-C	[CH]=CCC#C + NC(=O)C[C]=O	99.1
C-N	C#CCC=CC(=O)C[C]=O + amino radical ([NH2])	101.4
C-C	[C]#C + [CH2]C=CC(=O)CC(N)=O	107.8
C-H	C#CC[C]=CC(=O)CC(N)=O + hydrogen atom ([H])	109.2
C-H	C#CCC=[C]C(=O)CC(N)=O + hydrogen atom ([H])	110.6
N-H	C#CCC=CC(=O)CC([NH])=O + hydrogen atom ([H])	114.1
C-H	[C]#CCC=CC(=O)CC(N)=O + hydrogen atom ([H])	133.7

**CC([SiH3])Br**

bond	radicals formed	bond dissociation enthalpy (kcal/mol)
C-Br	C[CH][SiH3] + bromine atom ([Br])	67.3
C-Si	C[CH]Br + [SiH3]	82.7
C-C	methyl radical ([CH3]) + [SiH3][CH]Br	85.1
Si-H	CC([SiH2])Br + hydrogen atom ([H])	91.9
C-H	C[C]([SiH3])Br + hydrogen atom ([H])	93.3
C-H	[CH2]C([SiH3])Br + hydrogen atom ([H])	98.4

**NCc1cnc(-c2ccccc2)cn1**

bond	radicals formed	bond dissociation enthalpy (kcal/mol)
C-N	amino radical ([NH2]) + [CH2]c1cnc(-c2ccccc2)cn1	73.3
C-H	N[CH]c1cnc(-c2ccccc2)cn1 + hydrogen atom ([H])	74.7
C-C	[CH2]N + [c]1cnc(-c2ccccc2)cn1	93.1
N-H	[NH]Cc1cnc(-c2ccccc2)cn1 + hydrogen atom ([H])	100.1
C-H	NCc1cnc(-c2ccccc2)[c]n1 + hydrogen atom ([H])	105.3
C-H	NCc1[c]nc(-c2ccccc2)cn1 + hydrogen atom ([H])	106.8
C-H	NCc1cnc(-c2[c]cccc2)cn1 + hydrogen atom ([H])	111.5
C-H	NCc1cnc(-c2c[c]ccc2)cn1 + hydrogen atom ([H])	112.9
C-H	NCc1cnc(-c2cc[c]cc2)cn1 + hydrogen atom ([H])	113.0
C-C	NCc1cn[c]cn1 + phenyl radical ([c]1ccccc1)	114.6

**CSCC(=O)NCC#N**

bond	radicals formed	bond dissociation enthalpy (kcal/mol)
C-S	C[S] + [CH2]C(=O)NCC#N	71.6
C-S	methyl radical ([CH3]) + N#CCNC(=O)C[S]	75.5
C-C	[CH2]SC + N#CCN[C]=O	83.5
C-H	CSCC(=O)N[CH]C#N + hydrogen atom ([H])	85.1
C-N	CSCC([NH])=O + [CH2]C#N	87.2
C-H	CS[CH]C(=O)NCC#N + hydrogen atom ([H])	89.6
C-H	[CH2]SCC(=O)NCC#N + hydrogen atom ([H])	95.7
C-N	CSC[C]=O + N#CC[NH]	98.8
N-H	CSCC(=O)[N]CC#N + hydrogen atom ([H])	109.4
C-C	[CH2]NC(=O)CSC + [C]#N	110.4

**COC(=O)c1cccc(O)c1**

bond	radicals formed	bond dissociation enthalpy (kcal/mol)
C-O	methyl radical ([CH3]) + [O]C(=O)c1cccc(O)c1	87.8
O-H	COC(=O)c1cccc([O])c1 + hydrogen atom ([H])	88.9
C-H	[CH2]OC(=O)c1cccc(O)c1 + hydrogen atom ([H])	99.2
C-O	methoxy radical (C[O]) + O=[C]c1cccc(O)c1	100.7
C-C	CO[C]=O + Oc1c[c]ccc1	107.9
C-O	COC(=O)c1c[c]ccc1 + hydroxyl radical ([OH])	111.9
C-H	COC(=O)c1c[c]cc(O)c1 + hydrogen atom ([H])	113.0
C-H	COC(=O)c1cc[c]c(O)c1 + hydrogen atom ([H])	113.9
C-H	COC(=O)c1[c]c(O)ccc1 + hydrogen atom ([H])	114.6
C-H	COC(=O)c1[c]ccc(O)c1 + hydrogen atom ([H])	114.7

**CNc1nnn[nH]1**

bond	radicals formed	bond dissociation enthalpy (kcal/mol)
C-N	methyl radical ([CH3]) + [NH]c1nnn[nH]1	75.2
N-H	CNC1=NN=N[N]1 + hydrogen atom ([H])	90.5
C-H	[CH2]Nc1nnn[nH]1 + hydrogen atom ([H])	93.5
C-N	C[NH] + [c]1nnn[nH]1	111.6